**Tautomeric equilibria, calculated (gas phase, 298.15 K, machine-learned potential, ±0.5 kcal/mol)**

tautomer A,tautomer B,ΔH (A to B) (kcal/mol),ΔG (A to B) (kcal/mol),B at equilibrium (%)
CNC(=O)C(N)Br,CNC(O)=C(N)Br,24.0,24.6,<1
CNC(=O)C(N)Br,CNC(O)C(=N)Br,24.3,24.9,<1
CNC(=O)C(N)Br,CN=C(O)C(N)Br,15.2,15.6,<1
CN(C)N1C(=O)CC(=O)NC1=O,CN(C)n1c(O)cc(=O)[nH]c1=O,1.5,2.6,1
CN(C)N1C(=O)CC(=O)NC1=O,CN(C)N1C(=O)CC(=O)N=C1O,14.7,15.4,<1
CN(C)N1C(=O)CC(=O)NC1=O,CN(C)n1c(O)cc(O)nc1=O,9.5,10.9,<1
CN(C)N1C(=O)CC(=O)NC1=O,CN(C)n1c(O)nc(O)cc1=O,8.8,10.3,<1
CC(=O)CN(C)C(=O)CC(=O)O,CC(O)=CN(C)C(O)=CC(=O)O,16.7,17.2,<1
CC(=O)CN(C)C(=O)CC(=O)O,CC(O)=CN(C)C(=O)CC(=O)O,8.3,9.3,<1
CC(=O)CN(C)C(=O)CC(=O)O,CC(=O)CN(C)C(O)=CC(=O)O,6.7,7.6,<1
CC(=O)CN(C)C(=O)CC(=O)O,C=C(O)CN(C)C(O)=CC(=O)O,18.3,19.7,<1
CC1CC(O)C(=O)O1,CC1C=C(O)C(O)O1,22.6,22.3,<1
CC1CC(O)C(=O)O1,CC1CC(=O)C(O)O1,14.0,13.7,<1
CC1CC(O)C(=O)O1,CC1CC(O)=C(O)O1,27.8,26.9,<1